**Geometry and vibrations (calculated, gas phase, Å, at the energy minimum)**

C=C[C@@H]1[C@@H](/C=N\O)CCN(C(=O)O)C[C@]1(NC(F)F)C(C)(C)C, C15H25F2N3O3:

48
C=C[C@@H]1[C@@H](/C=N\O)CCN(C(=O)O)C[C@]1(NC(F)F)C(C)(C)C
H 0.24 -2.17 0.56
H -2.70 -1.77 -2.91
H 2.55 1.39 -0.99
H 0.27 0.65 -2.80
H -1.16 1.02 3.10
H 0.85 -1.32 1.97
N 0.48 1.11 1.07
C 2.13 -1.73 -1.06
H 1.56 -2.66 -1.05
C 1.60 1.54 -1.49
C -0.49 0.08 -0.94
H -0.41 2.65 0.01
H -2.27 -0.31 3.45
H -2.66 0.06 -2.62
C -1.22 -1.07 -1.58
N 1.99 -1.15 0.26
H -2.27 -2.11 0.32
C 3.01 -0.60 0.95
H 1.11 -1.47 -2.93
C -1.37 -0.03 2.90
H -1.12 0.96 -1.07
O 2.94 -0.18 2.09
C -2.25 -0.92 -2.41
C 0.08 2.43 0.96
O 0.12 2.88 -2.45
O 4.16 -0.54 0.24
C -2.73 0.60 0.92
H -3.57 0.50 1.60
H -0.55 -0.62 3.31
H -3.07 0.31 -0.07
H 2.51 -0.44 -2.75
H -2.44 1.65 0.91
C 0.75 0.36 -1.86
H -0.83 -2.07 -1.41
H 3.17 -2.01 -1.21
H 4.80 -0.14 0.83
N 1.38 2.75 -1.83
H -3.07 -1.81 1.84
F -0.79 2.87 1.95
F 1.16 3.23 1.12
H -1.45 -2.46 1.85
C -1.60 -0.31 1.41
H 0.12 3.81 -2.68
H 1.07 0.95 1.87
C 0.69 -1.25 0.89
C -0.25 -0.07 0.60
C 1.64 -0.84 -2.21
C -2.11 -1.76 1.33

Harmonic vibrations (cm^-1): 37, 51, 69, 82, 86, 99, 113, 115, 123, 140, 144, 185, 187, 206, 226, 236, 252, 262, 274, 286, 304, 310, 320, 337, 351, 355, 369, 394, 414, 418, 438, 446, 459, 503, 521, 538, 548, 554, 568, 594, 601, 614, 647, 657, 686, 756, 780, 782, 802, 838, 869, 875, 900, 904, 941, 945, 947, 955, 965, 974, 978, 981, 1016, 1020, 1036, 1047, 1051, 1100, 1109, 1114, 1150, 1154, 1177, 1185, 1227, 1246, 1250, 1257, 1260, 1273, 1286, 1295, 1325, 1325, 1332, 1341, 1351, 1365, 1374, 1382, 1396, 1398, 1404, 1406, 1410, 1422, 1428, 1439, 1463, 1482, 1492, 1497, 1499, 1503, 1504, 1521, 1524, 1533, 1534, 1568, 1684, 1698, 1776, 3039, 3042, 3042, 3045, 3046, 3053, 3068, 3088, 3089, 3099, 3106, 3114, 3136, 3143, 3144, 3148, 3149, 3150, 3152, 3174, 3183, 3232, 3540, 3806, 3842
Zero-point energy: 1068 kJ/mol
Entropy at 298.15 K (vibrations below 60 cm^-1 counted as 60): 657.5 J/(mol K)
Rotational constants (GHz): 0.292, 0.254, 0.250

CCC[C@@H](CN)N(C)C, C7H18N2:

27
CCC[C@@H](CN)N(C)C
H 0.67 -3.31 0.26
H -1.38 -0.04 0.86
H -0.07 -1.56 -2.13
H -1.33 -0.20 -0.88
H -2.94 3.13 -0.42
H -0.81 2.39 0.64
H -0.83 -2.38 0.13
H 3.10 1.00 0.93
H 0.94 1.47 1.61
H 0.74 -0.17 2.16
H 1.33 -2.60 -1.90
C -1.22 1.82 -0.20
C 1.20 0.44 1.39
H 1.11 0.67 -0.73
H -3.23 1.72 0.59
H -0.72 2.20 -1.10
C 0.23 -2.33 0.44
N 0.99 -1.33 -0.29
H 1.57 -0.89 -2.24
H -3.14 1.54 -1.16
C 0.95 -1.60 -1.71
N 2.65 0.29 1.49
H 2.90 -0.59 1.07
C -2.72 2.07 -0.30
H 0.26 -2.14 1.51
C -0.89 0.34 -0.04
C 0.61 0.05 0.03

Harmonic vibrations (cm^-1): 57, 76, 88, 113, 163, 223, 244, 253, 257, 278, 287, 322, 336, 416, 471, 532, 558, 741, 768, 850, 907, 919, 937, 994, 1045, 1053, 1072, 1086, 1105, 1120, 1141, 1164, 1178, 1196, 1248, 1279, 1298, 1320, 1328, 1351, 1382, 1388, 1409, 1417, 1418, 1443, 1471, 1486, 1493, 1500, 1502, 1507, 1508, 1513, 1517, 1526, 1671, 2947, 2962, 3009, 3016, 3029, 3034, 3040, 3051, 3068, 3074, 3079, 3095, 3108, 3114, 3117, 3128, 3484, 3567
Zero-point energy: 663 kJ/mol
Entropy at 298.15 K (vibrations below 60 cm^-1 counted as 60): 442.6 J/(mol K)
Rotational constants (GHz): 1.876, 0.989, 0.771